Heats of reaction, computed (gas phase, 298.15 K, ±0.6 kcal/mol)

reaction                             type                             heat of reaction (kcal/mol)  ΔG (kcal/mol)
NCc1coc(N)n1 + C → CN + Cc1coc(N)n1  exchange of groups with methane  4.3                          2.4